**Electron affinities of radicals, computed (gas phase, 298.15 K, ±0.5 kcal/mol)**

| radical | anion | electron affinity (kcal/mol) |
| --- | --- | --- |
| COC(=O)[CH]SCO | COC(=O)[CH-]SCO | 47.7 |